Bond strengths (computed, gas phase, 298.15 K, ±0.5 kcal/mol):

COP(=O)(CCO)OC

| bond | radicals formed | bond dissociation enthalpy (kcal/mol) |
| --- | --- | --- |
| C-C | [CH2]P(=O)(OC)OC + [CH2]O | 90.1 |
| C-O | [CH3] + COP([O])(=O)CCO | 91.2 |
| C-H | COP(=O)(C[CH]O)OC + [H] | 94.0 |
| C-P | CO[P](=O)OC + [CH2]CO | 95.0 |
| C-O | [CH2]CP(=O)(OC)OC + [OH] | 96.7 |
| C-H | COP(=O)([CH]CO)OC + [H] | 99.6 |
| C-H | [CH2]OP(=O)(CCO)OC + [H] | 100.1 |
| O-H | COP(=O)(CC[O])OC + [H] | 108.3 |
| O-P | C[O] + CO[P](=O)CCO | 110.2 |

COP(=O)(CCl)OC

| bond | radicals formed | bond dissociation enthalpy (kcal/mol) |
| --- | --- | --- |
| C-Cl | [CH2]P(=O)(OC)OC + [Cl] | 80.6 |
| C-P | CO[P](=O)OC + [CH2]Cl | 86.2 |
| C-O | [CH3] + COP([O])(=O)CCl | 91.3 |
| C-H | COP(=O)([CH]Cl)OC + [H] | 96.0 |
| C-H | [CH2]OP(=O)(CCl)OC + [H] | 99.8 |
| O-P | C[O] + CO[P](=O)CCl | 110.4 |

COP(=O)(CF)OC

| bond | radicals formed | bond dissociation enthalpy (kcal/mol) |
| --- | --- | --- |
| C-P | CO[P](=O)OC + [CH2]F | 86.1 |
| C-O | [CH3] + COP([O])(=O)CF | 91.3 |
| C-H | COP(=O)([CH]F)OC + [H] | 97.0 |
| C-H | [CH2]OP(=O)(CF)OC + [H] | 99.8 |
| C-F | [CH2]P(=O)(OC)OC + [F] | 105.4 |
| O-P | C[O] + CO[P](=O)CF | 109.7 |

COP(=O)(COc1ccccc1)OC

| bond | radicals formed | bond dissociation enthalpy (kcal/mol) |
| --- | --- | --- |
| C-O | [CH2]P(=O)(OC)OC + [O]c1ccccc1 | 62.0 |
| C-P | CO[P](=O)OC + [CH2]Oc1ccccc1 | 84.5 |
| C-O | [CH3] + COP([O])(=O)COc1ccccc1 | 91.7 |
| C-H | COP(=O)([CH]Oc1ccccc1)OC + [H] | 93.2 |
| C-O | COP(=O)(C[O])OC + [c]1ccccc1 | 99.6 |
| C-H | [CH2]OP(=O)(COc1ccccc1)OC + [H] | 99.7 |
| O-P | C[O] + CO[P](=O)COc1ccccc1 | 109.7 |
| C-H | COP(=O)(COc1c[c]ccc1)OC + [H] | 112.6 |
| C-H | COP(=O)(COc1[c]cccc1)OC + [H] | 113.0 |
| C-H | COP(=O)(COc1cc[c]cc1)OC + [H] | 113.6 |

COP(=O)(CS)OC

| bond | radicals formed | bond dissociation enthalpy (kcal/mol) |
| --- | --- | --- |
| C-S | [CH2]P(=O)(OC)OC + [SH] | 73.8 |
| C-P | CO[P](=O)OC + [CH2]S | 84.2 |
| S-H | COP(=O)(C[S])OC + [H] | 87.4 |
| C-H | COP(=O)([CH]S)OC + [H] | 88.3 |
| C-O | [CH3] + COP([O])(=O)CS | 90.1 |
| C-H | [CH2]OP(=O)(CS)OC + [H] | 98.5 |
| O-P | C[O] + CO[P](=O)CS | 109.0 |

COP(=O)(CSC)OC

| bond | radicals formed | bond dissociation enthalpy (kcal/mol) |
| --- | --- | --- |
| C-S | [CH2]P(=O)(OC)OC + C[S] | 74.0 |
| C-S | COP(=O)(C[S])OC + [CH3] | 75.8 |
| C-P | CO[P](=O)OC + [CH2]SC | 84.7 |
| C-O | [CH3] + COP([O])(=O)CSC | 84.9 |
| C-H | COP(=O)([CH]SC)OC + [H] | 90.4 |
| C-H | [CH2]SCP(=O)(OC)OC + [H] | 95.0 |
| C-H | [CH2]OP(=O)(CSC)OC + [H] | 99.6 |
| O-P | C[O] + CO[P](=O)CSC | 109.7 |

COP(=O)(C[Si](C)(C)C)OC

| bond | radicals formed | bond dissociation enthalpy (kcal/mol) |
| --- | --- | --- |
| C-O | [CH3] + COP([O])(=O)C[Si](C)(C)C | 89.4 |
| C-Si | COP(=O)(C[Si](C)C)OC + [CH3] | 92.8 |
| C-P | CO[P](=O)OC + [CH2][Si](C)(C)C | 94.7 |
| C-Si | [CH2]P(=O)(OC)OC + C[Si](C)C | 96.4 |
| C-H | [CH2]OP(=O)(C[Si](C)(C)C)OC + [H] | 98.7 |
| C-H | COP(=O)([CH][Si](C)(C)C)OC + [H] | 99.9 |
| C-H | [CH2][Si](C)(C)CP(=O)(OC)OC + [H] | 101.4 |
| O-P | C[O] + CO[P](=O)C[Si](C)(C)C | 108.7 |